Bond dissociation enthalpy by substituent, calculated (gas phase, 298.15 K, machine-learned potential, ±0.02 eV)

{"substituent": "difluoromethyl", "molecule": "FC(F)N1C=CCC1", "product": "FC(F)N1[C]=CCC1 + [H]", "bond_dissociation_enthalpy_ev": 5.059}
{"substituent": "trifluoromethoxy", "molecule": "FC(F)(F)ON1C=CCC1", "product": "FC(F)(F)ON1[C]=CCC1 + [H]", "bond_dissociation_enthalpy_ev": 5.094}
{"substituent": "cyclopropyl", "molecule": "C1=CN(C2CC2)CC1", "product": "[C]1=CCCN1C1CC1 + [H]", "bond_dissociation_enthalpy_ev": 5.037}
{"substituent": "dihydroxyboryl", "molecule": "OB(O)N1C=CCC1", "product": "OB(O)N1[C]=CCC1 + [H]", "bond_dissociation_enthalpy_ev": 4.961}
{"substituent": "2-furyl", "molecule": "C1=CN(c2ccco2)CC1", "product": "[C]1=CCCN1c1ccco1 + [H]", "bond_dissociation_enthalpy_ev": 5.065}
{"substituent": "ethynyl", "molecule": "C#CN1C=CCC1", "product": "C#CN1[C]=CCC1 + [H]", "bond_dissociation_enthalpy_ev": 5.115}
{"substituent": "silyl", "molecule": "[SiH3]N1C=CCC1", "product": "[SiH3]N1[C]=CCC1 + [H]", "bond_dissociation_enthalpy_ev": 5.003}
{"substituent": "4-(trifluoromethyl)phenyl", "molecule": "FC(F)(F)c1ccc(N2C=CCC2)cc1", "product": "FC(F)(F)c1ccc(N2[C]=CCC2)cc1 + [H]", "bond_dissociation_enthalpy_ev": 5.023}
{"substituent": "fluoro", "molecule": "FN1C=CCC1", "product": "FN1[C]=CCC1 + [H]", "bond_dissociation_enthalpy_ev": 5.065}
{"substituent": "fluoromethyl", "molecule": "FCN1C=CCC1", "product": "FCN1[C]=CCC1 + [H]", "bond_dissociation_enthalpy_ev": 5.059}
{"substituent": "methylsulfinyl", "molecule": "CS(=O)N1C=CCC1", "product": "CS(=O)N1[C]=CCC1 + [H]", "bond_dissociation_enthalpy_ev": 5.046}
{"substituent": "hydroxy", "molecule": "ON1C=CCC1", "product": "ON1[C]=CCC1 + [H]", "bond_dissociation_enthalpy_ev": 5.055}

{"substituent": "hydroxymethyl", "molecule": "N#CCc1cccc(CCO)c1", "product": "N#CCc1c[c]ccc1 + [CH2]CO", "bond_dissociation_enthalpy_ev": 4.498}
{"substituent": "mercapto", "molecule": "N#CCc1cccc(CS)c1", "product": "N#CCc1c[c]ccc1 + [CH2]S", "bond_dissociation_enthalpy_ev": 4.191}
{"substituent": "carboxymethyl", "molecule": "N#CCc1cccc(CCC(=O)O)c1", "product": "N#CCc1c[c]ccc1 + [CH2]CC(=O)O", "bond_dissociation_enthalpy_ev": 4.470}
{"substituent": "dimethylphosphino", "molecule": "CP(C)Cc1cccc(CC#N)c1", "product": "[CH2]P(C)C + N#CCc1c[c]ccc1", "bond_dissociation_enthalpy_ev": 4.324}
{"substituent": "H", "molecule": "Cc1cccc(CC#N)c1", "product": "[CH3] + N#CCc1c[c]ccc1", "bond_dissociation_enthalpy_ev": 4.466}
{"substituent": "phenyl", "molecule": "N#CCc1cccc(Cc2ccccc2)c1", "product": "N#CCc1c[c]ccc1 + [CH2]c1ccccc1", "bond_dissociation_enthalpy_ev": 3.952}

{"substituent": "tert-butyl", "molecule": "CC(C)(C)CCCCCS", "product": "CC(C)(C)CCCC[CH]S + [H]", "bond_dissociation_enthalpy_ev": 4.074}
{"substituent": "ethyl", "molecule": "CCCCCCCS", "product": "CCCCCC[CH]S + [H]", "bond_dissociation_enthalpy_ev": 4.061}
{"substituent": "acetamido", "molecule": "CC(=O)NCCCCCS", "product": "CC(=O)NCCCC[CH]S + [H]", "bond_dissociation_enthalpy_ev": 4.070}
{"substituent": "acetoxy", "molecule": "CC(=O)OCCCCCS", "product": "CC(=O)OCCCC[CH]S + [H]", "bond_dissociation_enthalpy_ev": 4.115}
{"substituent": "methylthio", "molecule": "CSCCCCCS", "product": "CSCCCC[CH]S + [H]", "bond_dissociation_enthalpy_ev": 4.037}
{"substituent": "amino", "molecule": "NCCCCCS", "product": "NCCCC[CH]S + [H]", "bond_dissociation_enthalpy_ev": 4.074}
{"substituent": "hydroxy", "molecule": "OCCCCCS", "product": "OCCCC[CH]S + [H]", "bond_dissociation_enthalpy_ev": 4.080}
{"substituent": "bromo", "molecule": "SCCCCCBr", "product": "S[CH]CCCCBr + [H]", "bond_dissociation_enthalpy_ev": 4.074}
{"substituent": "mercapto", "molecule": "SCCCCCS", "product": "S[CH]CCCCS + [H]", "bond_dissociation_enthalpy_ev": 4.062}
{"substituent": "methylsulfonyl", "molecule": "CS(=O)(=O)CCCCCS", "product": "CS(=O)(=O)CCCC[CH]S + [H]", "bond_dissociation_enthalpy_ev": 4.051}
{"substituent": "formyl", "molecule": "O=CCCCCCS", "product": "O=CCCCC[CH]S + [H]", "bond_dissociation_enthalpy_ev": 4.053}
{"substituent": "methoxycarbonyl", "molecule": "COC(=O)CCCCCS", "product": "COC(=O)CCCC[CH]S + [H]", "bond_dissociation_enthalpy_ev": 4.135}